# Bonds broken and formed (computed, gas phase, 298.15 K, bond dissociation enthalpies in kJ/mol, machine-learned potential, ±2 kJ/mol)

NCc1csc(F)n1 + ClCl (chlorine) → Fc1nc(CCl)cs1 + NCl; broken C-N in NCc1csc(F)n1 309.0, Cl-Cl in ClCl (chlorine) 242.0; formed C-Cl in Fc1nc(CCl)cs1 293.5, N-Cl in NCl 256.4; ΔH 551.0 - 549.9 = 1.1 kJ/mol

N=C(CCl)CCN + N (ammonia) → NCCl + N=CCCN; broken C-C in N=C(CCl)CCN 358.0, N-H in N (ammonia) 448.6; formed C-N in NCCl 372.5, C-H in N=CCCN 397.8; ΔH 806.6 - 770.3 = 36.3 kJ/mol

CCCCCCCF + ClCl (chlorine) → FCCCCCCCCl + Cl (hydrogen chloride); broken C-H in CCCCCCCF 423.5, Cl-Cl in ClCl (chlorine) 242.0; formed C-Cl in FCCCCCCCCl 355.7, H-Cl in Cl (hydrogen chloride) 431.1; ΔH 665.5 - 786.8 = -121.3 kJ/mol